Conformers, computed (isolated molecules, atoms numbered as in the SMILES, hydrogens last, ±0.004 eV)

Nc1ccc(COC(=O)OCF)cc1

| conformer | shape | ΔE (eV) |
| --- | --- | --- |
| 1 | H15-N1-C2-C3 -156°; C4-C5-C6-O7 100°; C5-C6-O7-C8 -83°; C6-O7-C8-O9 -4°; O7-C8-O10-C11 175° | 0.000 |
| 2 | H15-N1-C2-C3 26°; C4-C5-C6-O7 99°; C5-C6-O7-C8 -83°; C6-O7-C8-O9 -4°; O7-C8-O10-C11 176° | 0.001 |
| 3 | H15-N1-C2-C3 -26°; C4-C5-C6-O7 95°; C5-C6-O7-C8 -84°; C6-O7-C8-O9 -4°; O7-C8-O10-C11 -177° | 0.003 |
| 4 | H15-N1-C2-C3 27°; C4-C5-C6-O7 -92°; C5-C6-O7-C8 -176°; C6-O7-C8-O9 0°; O7-C8-O10-C11 -175° | 0.037 |
| 5 | H15-N1-C2-C3 27°; C4-C5-C6-O7 -77°; C5-C6-O7-C8 -180°; C6-O7-C8-O9 2°; O7-C8-O10-C11 176° | 0.039 |

Nc1ccc(COC(=O)OC[N+](=O)[O-])cc1

| conformer | shape | ΔE (eV) |
| --- | --- | --- |
| 1 | H17-N1-C2-C3 158°; C4-C5-C6-O7 -78°; C5-C6-O7-C8 -81°; C6-O7-C8-O9 -4°; O7-C8-O10-C11 176° | 0.000 |
| 2 | H17-N1-C2-C3 -26°; C4-C5-C6-O7 96°; C5-C6-O7-C8 -83°; C6-O7-C8-O9 -5°; O7-C8-O10-C11 -176° | 0.000 |
| 3 | H17-N1-C2-C3 -27°; C4-C5-C6-O7 86°; C5-C6-O7-C8 86°; C6-O7-C8-O9 5°; O7-C8-O10-C11 177° | 0.001 |
| 4 | H17-N1-C2-C3 157°; C4-C5-C6-O7 -97°; C5-C6-O7-C8 -176°; C6-O7-C8-O9 -2°; O7-C8-O10-C11 -174° | 0.036 |
| 5 | H17-N1-C2-C3 -25°; C4-C5-C6-O7 -98°; C5-C6-O7-C8 -177°; C6-O7-C8-O9 -1°; O7-C8-O10-C11 -175° | 0.038 |

Nc1ccc(COC(=O)OC[SiH3])cc1

| conformer | shape | ΔE (eV) |
| --- | --- | --- |
| 1 | H15-N1-C2-C3 27°; C4-C5-C6-O7 -81°; C5-C6-O7-C8 -83°; C6-O7-C8-O9 -5°; O7-C8-O10-C11 179° | 0.000 |
| 2 | H15-N1-C2-C3 157°; C4-C5-C6-O7 -97°; C5-C6-O7-C8 82°; C6-O7-C8-O9 7°; O7-C8-O10-C11 179° | 0.014 |
| 3 | H15-N1-C2-C3 -157°; C4-C5-C6-O7 -83°; C5-C6-O7-C8 -82°; C6-O7-C8-O9 -6°; O7-C8-O10-C11 -178° | 0.015 |
| 4 | H15-N1-C2-C3 -157°; C4-C5-C6-O7 -89°; C5-C6-O7-C8 180°; C6-O7-C8-O9 0°; O7-C8-O10-C11 180° | 0.041 |
| 5 | H15-N1-C2-C3 -157°; C4-C5-C6-O7 -61°; C5-C6-O7-C8 180°; C6-O7-C8-O9 2°; O7-C8-O10-C11 -179° | 0.049 |

Nc1ccc(COC(=O)OCc2cccs2)cc1

| conformer | shape | ΔE (eV) |
| --- | --- | --- |
| 1 | H19-N1-C2-C3 157°; C4-C5-C6-O7 -92°; C5-C6-O7-C8 85°; C6-O7-C8-O9 6°; O7-C8-O10-C11 176° | 0.000 |
| 2 | H19-N1-C2-C3 27°; C4-C5-C6-O7 -79°; C5-C6-O7-C8 -82°; C6-O7-C8-O9 -4°; O7-C8-O10-C11 176° | 0.003 |
| 3 | H19-N1-C2-C3 -156°; C4-C5-C6-O7 -99°; C5-C6-O7-C8 82°; C6-O7-C8-O9 2°; O7-C8-O10-C11 -179° | 0.007 |
| 4 | H19-N1-C2-C3 -157°; C4-C5-C6-O7 -79°; C5-C6-O7-C8 -81°; C6-O7-C8-O9 -5°; O7-C8-O10-C11 -179° | 0.046 |
| 5 | H19-N1-C2-C3 -156°; C4-C5-C6-O7 -60°; C5-C6-O7-C8 178°; C6-O7-C8-O9 2°; O7-C8-O10-C11 176° | 0.048 |